Computed reaction enthalpies from bond strengths (isolated molecules, 298.15 K, bond dissociation enthalpies in kcal/mol, machine-learned potential, ±0.5 kcal/mol)

C=CSC(C=C)C=O + F (hydrogen fluoride) → O=CF + C=CCSC=C: ΔH -2.5 kcal/mol
  broken: C-C in C=CSC(C=C)C=O 64.0, F-H in F (hydrogen fluoride) 136.3
  formed: C-F in O=CF 120.5, C-H in C=CCSC=C 82.3

C=CSC(C=C)CC + S (hydrogen sulfide) → CS (methanethiol) + C=CSC(C)C=C: ΔH 4.6 kcal/mol
  broken: C-C in C=CSC(C=C)CC 89.8, S-H in S (hydrogen sulfide) 90.9
  formed: C-S in CS (methanethiol) 74.4, C-H in C=CSC(C)C=C 101.7

C=CSC(C=C)CC#N + N (ammonia) → N#CN + C=CSC(C)C=C: ΔH 7.9 kcal/mol
  broken: C-C in C=CSC(C=C)CC#N 119.3, N-H in N (ammonia) 107.2
  formed: C-N in N#CN 116.9, C-H in C=CSC(C)C=C 101.7

C=CSC(C=C)CCO + BrBr (bromine) → C=CBr + C=CSC(Br)CCO: ΔH -3.6 kcal/mol
  broken: C-C in C=CSC(C=C)CCO 93.4, Br-Br in BrBr (bromine) 46.0
  formed: C-Br in C=CBr 79.8, C-Br in C=CSC(Br)CCO 63.2